Electron affinities of radicals (calculated, isolated molecules, 298.15 K, from a machine-learned potential, ±0.6 kcal/mol)

radical,anion,electron affinity (kcal/mol)
[NH]S(=O)(=O)C1(CO)CC2CCOC2N1,[NH-]S(=O)(=O)C1(CO)CC2CCOC2N1,86.3